Isomers, computed (isolated molecules, 298.15 K)

C16H25N3O2S (±1.3 kJ/mol)

isomer: relative enthalpy (kJ/mol)
- O=C[C@H]1S[C@H]1/C=N/[C@H]1CC[C@@H]([C@@H](O)[C@@H]2CC[C@@H]3NCN[C@H]23)C1: 0.0
- O=C[C@H]1S[C@@H]1/C=N/[C@H]1CC[C@H]([C@H](O)[C@@H]2CC[C@H]3NCN[C@@H]23)C1: 22.4
- O=C[C@H]1S[C@H]1/C=N/[C@H]1CC[C@H]([C@H](O)[C@H]2CC[C@H]3NCN[C@H]23)C1: 69.5
- O=C[C@H]1S[C@H]1/C=N\[C@@H]1CC[C@@H]([C@@H](O)[C@@H]2CC[C@H]3NCN[C@H]23)C1: 91.2

C6H11NO2 (±0.8 kJ/mol)

- C1C[C@H]2CNCO[C@H]2O1: 0.0
- C1C[C@H]2CNCO[C@@H]2O1: 26.7

C19H17N3O2 (±4 kJ/mol)

- CC(=O)N(Cc1cccc(/C=N/O)n1)c1cccc2ccccc12: 0.0
- OCc1cncnc1CCCc1cnccc1C#Cc1ccoc1: 155.4
- O/N=C/c1c(/N=N/[C@H]2CCCc3ccoc32)ccc2ccccc12: 209.7

C7H11NO (±0.8 kJ/mol)

- C/N=C(/CC=O)C1CC1: 0.0
- C/N=C(\CC=O)C1CC1: 3.3